Calculated positions (nm), relaxed molecules. Atoms in the order of the SMILES, hydrogens last

atom x y z
O1 -0.1903 0.3341 0.0972
C2 -0.1804 0.2641 -0.0005
C3 -0.0732 0.1592 -0.0202
C4 0.0293 0.1599 0.0939
C5 0.1437 0.0667 0.0652
C6 0.2533 0.1107 -0.0090
C7 0.3571 0.0241 -0.0412
C8 0.3527 -0.1084 0.0006
C9 0.2442 -0.1533 0.0752
C10 0.1406 -0.0663 0.1071
C11 -0.1391 0.0243 -0.0381
C12 -0.1028 -0.0602 -0.1427
C13 -0.1591 -0.1867 -0.1555
C14 -0.2526 -0.2269 -0.0619
F15 -0.3074 -0.3488 -0.0733
C16 -0.2916 -0.1457 0.0432
C17 -0.2340 -0.0198 0.0542
H18 -0.2531 0.2722 -0.0834
H19 -0.0227 0.1842 -0.1142
H20 -0.0209 0.1318 0.1864
H21 0.0657 0.2618 0.1073
H22 0.2575 0.2141 -0.0412
H23 0.4415 0.0601 -0.0984
H24 0.4333 -0.1760 -0.0242
H25 0.2402 -0.2561 0.1084
H26 0.0561 -0.1019 0.1647
H27 -0.0282 -0.0277 -0.2141
H28 -0.1313 -0.2534 -0.2357
H29 -0.3653 -0.1809 0.1138
H30 -0.2630 0.0446 0.1364

SMILES: O=C[C@@H](Cc1ccccc1)c1ccc(F)cc1


atom x y z
C1 0.1266 0.1104 -0.1132
C2 0.0158 0.0612 -0.0202
C3 0.0348 0.1216 0.1189
C4 -0.1196 0.1047 -0.0763
C5 0.0225 -0.0936 -0.0158
N6 0.1453 -0.1345 0.0522
Cl7 0.1683 -0.3064 0.0297
C8 -0.0987 -0.1537 0.0529
O9 -0.1097 -0.1649 0.1724
O10 -0.1936 -0.1929 -0.0335
H11 0.2241 0.0764 -0.0790
H12 0.1265 0.2194 -0.1160
H13 0.1109 0.0739 -0.2148
H14 0.1347 0.1012 0.1576
H15 0.0236 0.2298 0.1128
H16 -0.0386 0.0837 0.1898
H17 -0.1398 0.0577 -0.1725
H18 -0.1195 0.2128 -0.0903
H19 -0.2014 0.0800 -0.0086
H20 0.0265 -0.1308 -0.1180
H21 0.1279 -0.1277 0.1522
H22 -0.2664 -0.2281 0.0195

SMILES: CC(C)(C)[C@@H](NCl)C(=O)O